# Bond lengths and angles, computed (gas phase, atoms numbered as in the SMILES, hydrogens last)

## C#C[C@@H](O)/C=C\C(=O)c1ccc(N)cc1

bond: length (Å)
C1#C2: 1.204
C2-C3: 1.465
C3-O4: 1.417
C3-C5: 1.515
C5=C6: 1.339
C6-C7: 1.483
C7=O8: 1.228
C7-C9: 1.477
C9:C10: 1.399
C10:C11: 1.380
C11:C12: 1.402
C12-N13: 1.383
C12:C14: 1.398
C14:C15: 1.385
C15:C9: 1.397

angle: value (degrees)
C1-C2-C3: 177.9
C2-C3-O4: 108.8
C2-C3-C5: 110.4
O4-C3-C5: 111.0
C3-C5-C6: 124.6
C5-C6-C7: 123.5
C6-C7-O8: 120.7
C6-C7-C9: 118.7
O8-C7-C9: 120.6
C7-C9-C10: 118.8
C7-C9-C15: 122.7
C10-C9-C15: 118.5
C9-C10-C11: 120.9
C10-C11-C12: 120.4

## C#CCC(=O)/C=C\[C@@H](O)Br

bond: length (Å)
C1#C2: 1.204
C2-C3: 1.459
C3-C4: 1.522
C4=O5: 1.220
C4-C6: 1.472
C6=C7: 1.345
C7-C8: 1.491
C8-O9: 1.347
C8-Br10: 2.035

angle: value (degrees)
C1-C2-C3: 178.6
C2-C3-C4: 112.9
C3-C4-O5: 118.9
C3-C4-C6: 115.9
O5-C4-C6: 125.1
C4-C6-C7: 128.4
C6-C7-C8: 131.2
C7-C8-O9: 119.8
C7-C8-Br10: 102.2
O9-C8-Br10: 112.5